Computed deprotonation enthalpies (isolated molecules, 298.15 K, from a machine-learned potential, ±2 kJ/mol)

CSCOC(=O)C(N)C#N

ion formed: atom; deprotonation enthalpy (kJ/mol)
CSCOC(=O)[C-](N)C#N: C; 1407.0
CSCOC(=O)C([NH-])C#N: N; 1541.6

CSCOC(=O)C(N)C(=O)O

CSCOC(=O)C(N)C(=O)[O-]: O; 1378.6
CSCOC(=O)[C-](N)C(=O)O: C; 1420.1